## Geometry (calculated, gas phase, Å, at the energy minimum)

### NN[C@@]12CNCCC[C@@H]1CCN[C@H](OCCS)C2, C12H26N4OS

44
C12H26N4OS
H 0.57 -3.24 2.44
C -1.59 -0.60 -0.26
H 1.87 -0.90 -0.17
S 2.01 4.80 0.08
H -2.32 0.21 1.62
N 0.08 1.15 1.77
H -0.55 2.03 -0.06
H 0.85 0.30 -0.93
H -2.28 0.68 -1.87
H -0.88 -2.54 -3.36
C -2.01 0.58 0.64
N 0.81 -2.41 1.91
H 3.59 1.90 1.84
C -1.72 -0.26 -1.76
H 1.90 0.20 1.87
C 3.31 3.69 0.68
C 0.07 -2.40 -0.92
C 0.97 -0.30 -0.03
C 1.27 0.67 1.11
H -1.44 2.51 1.37
H -2.33 -3.45 -3.02
N -0.42 -1.87 1.41
H -1.70 -3.41 -0.69
H 0.58 -1.98 -1.79
H -3.41 -1.55 -2.00
H 2.13 2.84 2.23
H 0.79 -3.04 -0.41
C -1.67 -2.67 -2.62
C -2.46 -1.36 -2.51
C -0.97 1.66 0.88
O 2.04 1.71 0.49
H 0.32 1.83 2.47
H 1.24 -1.76 2.56
H -2.33 -1.38 -0.06
N -1.03 -3.19 -1.42
H 3.93 3.37 -0.16
H 1.39 3.88 -0.66
H 3.93 4.29 1.35
H -2.90 1.03 0.19
H -0.73 -1.14 2.04
H -0.74 -0.08 -2.22
H -2.70 -1.03 -3.52
C -0.24 -1.25 0.08
C 2.77 2.49 1.41

Rotational constants (GHz): 0.652, 0.205, 0.185

### NN[C@@]12CNCCC[C@H]1CCN[C@H](OCCS)C2, C12H26N4OS

44
C12H26N4OS
H -1.34 2.19 -1.72
C -0.33 -2.25 -0.42
H -2.45 -2.75 0.87
H -0.88 -2.27 -1.36
H -1.50 0.07 -1.64
H 0.70 1.78 0.70
H 4.26 -0.53 0.02
H -2.74 -1.30 1.79
C 4.50 1.56 -0.48
H 1.27 -1.45 -1.63
H -4.39 0.21 1.11
C 4.19 0.45 0.51
H 0.01 1.76 -2.53
O 2.91 0.60 1.09
H 5.50 1.41 -0.89
C -3.48 -1.20 -0.21
C -2.43 -1.66 0.81
N 1.95 -1.37 0.30
H 3.30 3.07 0.86
H 1.76 -1.73 1.23
H -2.09 0.88 1.77
C -0.97 -1.25 0.55
N -3.00 1.23 -0.14
H -4.84 0.42 -0.59
H -0.47 -1.40 1.51
S 4.50 3.20 0.28
H 1.98 0.38 -0.75
H -0.46 -3.24 0.03
N -0.43 1.75 -1.62
H 1.61 -3.02 -0.92
H -1.42 2.18 0.79
C 0.59 0.71 0.84
H 4.90 0.48 1.33
C -1.83 1.17 0.74
C 1.86 0.07 0.29
H 3.79 1.54 -1.31
C 1.16 -2.04 -0.73
N -0.61 0.38 -1.26
H 0.55 0.52 1.92
H -3.44 2.13 -0.02
C -0.72 0.24 0.20
H -4.34 -1.88 -0.15
C -4.01 0.20 0.08
H -3.10 -1.26 -1.23

Rotational constants (GHz): 0.725, 0.206, 0.179

### C=CO[C@@H](/C=C\C(F)F)CC(=O)O, C8H10F2O3

23
C8H10F2O3
C 0.72 -0.18 0.10
F -2.09 -0.03 1.20
H -2.73 -0.26 -0.66
H -1.55 2.23 -1.06
H 0.75 1.73 -0.94
C -1.25 1.33 -0.54
C -2.39 0.54 0.00
H 0.08 -0.70 0.80
C 0.05 1.03 -0.48
H -0.25 0.86 2.33
O 1.94 0.20 0.74
H 1.83 -1.89 -0.57
O -1.11 -1.85 -1.31
H 0.88 1.59 3.60
C 0.75 1.10 2.65
C 0.04 -1.83 -1.68
H 2.84 1.08 2.30
O 0.45 -2.49 -2.78
C 1.85 0.82 1.95
C 1.17 -1.13 -1.00
F -3.44 1.38 0.22
H 1.77 -0.60 -1.74
H -0.32 -2.94 -3.14

Rotational constants (GHz): 0.799, 0.681, 0.420

### N#CCC(=O)Nc1nc(C#Cc2cnc(C#N)[nH]2)c(Cl)nc1N, C13H7ClN8O

30
C13H7ClN8O
H 3.78 1.13 3.44
C 1.16 0.40 1.02
C 1.05 -1.95 0.27
H -4.72 -1.39 -3.71
N 3.36 2.03 3.26
N -1.24 -3.72 -1.70
N -4.87 1.23 -1.94
C 2.11 3.65 2.50
N 2.99 4.22 3.38
H -2.71 -0.13 -1.38
C -3.97 -0.61 -3.55
H -3.73 -0.19 -4.52
C -2.70 -1.30 -3.04
C 1.69 1.28 1.66
N 5.67 3.35 5.50
N 0.49 -2.93 -0.40
C 0.56 -0.65 0.27
N -2.29 -0.95 -1.80
Cl 2.45 -2.34 1.20
C -1.10 -1.34 -1.15
C 4.80 3.32 4.75
C -0.61 -2.67 -1.11
N -0.53 -0.37 -0.46
O -2.16 -2.13 -3.75
C 2.32 2.29 2.41
H -0.71 -4.58 -1.66
C -4.50 0.42 -2.68
H -1.68 -3.52 -2.59
C 3.73 3.22 3.81
H 1.37 4.24 1.98

Rotational constants (GHz): 0.427, 0.092, 0.077

### Nc1ccc([SiH2]CC(F)F)cc1, C8H11F2NSi

23
C8H11F2NSi
H -0.17 2.24 2.19
H 0.78 3.18 0.18
H -1.40 -0.16 1.62
H 0.48 1.27 -1.96
H -2.56 -1.87 0.31
C -0.18 0.59 -1.44
C -0.83 -0.38 -2.19
H -3.17 -2.65 -1.89
H 2.76 1.89 2.15
H 2.92 1.31 0.50
F 3.50 -0.56 2.27
C 2.26 -0.15 1.88
H -2.43 -2.10 -3.28
C 2.29 1.27 1.39
C -1.70 -1.28 -1.56
C -1.23 -0.21 0.55
C -1.90 -1.18 -0.18
C -0.36 0.70 -0.06
Si 0.58 1.94 0.95
F 1.45 -0.25 2.98
H -0.67 -0.45 -3.26
N -2.32 -2.29 -2.29
H 1.90 -0.86 1.14

Rotational constants (GHz): 1.441, 0.407, 0.375

### c1ccc(COCc2cccs2)cc1, C12H12OS

26
C12H12OS
C -2.05 0.96 -3.54
H -0.84 -0.73 -4.15
C 0.79 -0.01 2.45
C -1.84 0.37 -1.15
H -1.44 -0.59 0.68
O -1.31 1.46 0.96
C 1.55 -1.09 2.90
S -2.61 1.61 -2.06
H 3.03 -2.55 2.38
H -0.62 -1.34 -1.59
H 3.24 -1.77 0.05
C 2.44 -1.72 2.03
H 0.37 2.52 1.16
C 2.55 -1.28 0.72
C 0.90 0.43 1.13
C -1.29 -0.17 -3.35
H 1.87 0.13 -0.75
C -1.18 -0.50 -1.97
H -2.94 0.34 0.69
H 0.09 0.48 3.12
H -2.29 1.44 -4.47
H 1.45 -1.42 3.92
C -1.91 0.33 0.34
H 0.21 1.73 -0.42
C 0.07 1.60 0.66
C 1.78 -0.21 0.27

Rotational constants (GHz): 1.401, 0.352, 0.306